## Effects of one substituent (calculated, isolated molecules, 298.15 K, ±2 kJ/mol)

### Bond dissociation enthalpy

substituent	molecule	product	bond dissociation enthalpy (kJ/mol)
cyclopropyl	Clc1cncc(C2CC2)c1	Clc1[c]ncc(C2CC2)c1 + [H]	454
methyl	Cc1cncc(Cl)c1	Cc1cn[c]c(Cl)c1 + [H]	454
carboxy	O=C(O)c1cncc(Cl)c1	O=C(O)c1cn[c]c(Cl)c1 + [H]	455
acetyl	CC(=O)c1cncc(Cl)c1	CC(=O)c1cn[c]c(Cl)c1 + [H]	455
vinyl	C=Cc1cncc(Cl)c1	C=Cc1cn[c]c(Cl)c1 + [H]	455
phenyl	Clc1cncc(-c2ccccc2)c1	Clc1[c]ncc(-c2ccccc2)c1 + [H]	455
formyl	O=Cc1cncc(Cl)c1	O=Cc1cn[c]c(Cl)c1 + [H]	456
carbamoyl	NC(=O)c1cncc(Cl)c1	NC(=O)c1cn[c]c(Cl)c1 + [H]	456
acetoxy	CC(=O)Oc1cncc(Cl)c1	CC(=O)Oc1cn[c]c(Cl)c1 + [H]	457
nitro	O=[N+]([O-])c1cncc(Cl)c1	O=[N+]([O-])c1cn[c]c(Cl)c1 + [H]	458
fluoro	Fc1cncc(Cl)c1	Fc1cn[c]c(Cl)c1 + [H]	459
acetamido	CC(=O)Nc1cncc(Cl)c1	CC(=O)Nc1cn[c]c(Cl)c1 + [H]	459

substituent	molecule	product	bond dissociation enthalpy (kJ/mol)
cyclopropyl	CS(=O)(=O)c1cscc1C1CC1	CS(=O)(=O)c1cs[c]c1C1CC1 + [H]	492
methyl	Cc1cscc1S(C)(=O)=O	Cc1[c]scc1S(C)(=O)=O + [H]	494
hydroxymethyl	CS(=O)(=O)c1cscc1CO	CS(=O)(=O)c1cs[c]c1CO + [H]	495
phenyl	CS(=O)(=O)c1cscc1-c1ccccc1	CS(=O)(=O)c1cs[c]c1-c1ccccc1 + [H]	495
formyl	CS(=O)(=O)c1cscc1C=O	CS(=O)(=O)c1cs[c]c1C=O + [H]	496
methoxy	COc1cscc1S(C)(=O)=O	COc1[c]scc1S(C)(=O)=O + [H]	497
methoxycarbonyl	COC(=O)c1cscc1S(C)(=O)=O	COC(=O)c1[c]scc1S(C)(=O)=O + [H]	497
bromo	CS(=O)(=O)c1cscc1Br	CS(=O)(=O)c1cs[c]c1Br + [H]	500
acetoxy	CC(=O)Oc1cscc1S(C)(=O)=O	CC(=O)Oc1[c]scc1S(C)(=O)=O + [H]	502
hydroxy	CS(=O)(=O)c1cscc1O	CS(=O)(=O)c1cs[c]c1O + [H]	502
methylsulfonyl	CS(=O)(=O)c1cscc1S(C)(=O)=O	CS(=O)(=O)c1[c]scc1S(C)(=O)=O + [H]	503
nitro	CS(=O)(=O)c1cscc1[N+](=O)[O-]	CS(=O)(=O)c1cs[c]c1[N+](=O)[O-] + [H]	504

### Proton affinity

substituent	molecule	product	proton affinity (kJ/mol)
cyano	COC(=O)c1cccc(C#N)n1	COC(=O)c1cccc(C#N)[nH+]1	888
carboxy	COC(=O)c1cccc(C(=O)O)n1	COC(=O)c1cccc(C(=O)O)[nH+]1	921
hydroxy	COC(=O)c1cccc(O)n1	COC(=O)c1cccc(O)[nH+]1	926
mercapto	COC(=O)c1cccc(S)n1	COC(=O)c1cccc(S)[nH+]1	935
H	2-methoxycarbonylpyridine, COC(=O)c1ccccn1	COC(=O)c1cccc[nH+]1	943
methoxy	COC(=O)c1cccc(OC)n1	COC(=O)c1cccc(OC)[nH+]1	944
ethynyl	C#Cc1cccc(C(=O)OC)n1	C#Cc1cccc(C(=O)OC)[nH+]1	945
acetoxy	COC(=O)c1cccc(OC(C)=O)n1	COC(=O)c1cccc(OC(C)=O)[nH+]1	950
methoxycarbonyl	COC(=O)c1cccc(C(=O)OC)n1	COC(=O)c1cccc(C(=O)OC)[nH+]1	951
amino	COC(=O)c1cccc(N)n1	COC(=O)c1cccc(N)[nH+]1	965
benzyl	COC(=O)c1cccc(Cc2ccccc2)n1	COC(=O)c1cccc(Cc2ccccc2)[nH+]1	979
aminomethyl	COC(=O)c1cccc(CN)n1	COC(=O)c1cccc(CN)[nH+]1	985